Enthalpies of isomers, computed (gas phase, 298.15 K)

**C12H11NOS (±1 kJ/mol)**

isomer,enthalpy above the lowest of these (kJ/mol)
O/C(=C/c1ccncc1)Cc1cccs1,9.3
O/C(=C\c1ccncc1)Cc1cccs1,0.0

**C8H11FO2 (±0.9 kJ/mol)**

isomer,enthalpy above the lowest of these (kJ/mol)
C=C(C)CC(=O)/C=C(/O)CF,29.3
C=C(C)CC(=O)/C=C(\O)CF,0.0

**C6H10F3NO2S (±2 kJ/mol)**

isomer,enthalpy above the lowest of these (kJ/mol)
ON[C@]1(OC(F)(F)F)CCCCS1,172.5
CS(=O)(=O)[C@H]1CCN(C(F)(F)F)C1,62.7
CS(=O)(=O)[C@H]1C[C@H](C(F)(F)F)CN1,54.3
CS(=O)(=O)N1CC[C@H](C(F)(F)F)C1,49.2
NC[C@]1(O)CS[C@@H](OC(F)(F)F)C1,28.7
NS(=O)(=O)[C@H]1CC[C@H](C(F)(F)F)C1,0.0

**C8H15NOS (±0.9 kJ/mol)**

isomer,enthalpy above the lowest of these (kJ/mol)
C1C[C@H]2CNCS[C@H]2CCO1,9.1
C1C[C@H]2CNCS[C@@H]2CCO1,0.0

**C9H9N5O2S (±3 kJ/mol)**

isomer,enthalpy above the lowest of these (kJ/mol)
O=C(CCc1csnn1)c1cnncc1NO,414.9
O[C@H](c1conn1)[C@@H]1Cc2nncnc2CS1,364.7
C=Cc1ccc(S(=O)(=O)Nc2nn[nH]n2)cc1,284.0
NS(=O)(=O)c1cccc(/N=N/c2ccn[nH]2)c1,264.0
COc1nc(/C=C/c2nnns2)c(C(C)=O)[nH]1,231.8
O=C(O[C@H]1CNc2snnc2C1)c1ccn[nH]1,185.7
CCOc1nc(S)c2nc(C(N)=O)ncc2n1,7.6
O=C(Nc1ncsn1)Nc1ncccc1CO,0.0

**C9H10O2 (±0.9 kJ/mol)**

isomer,enthalpy above the lowest of these (kJ/mol)
C=C(C#CC)CO/C=C\C=O,11.2
C=C(C#CC)CO/C=C/C=O,0.0

**C5H9BrN2O2 (±0.8 kJ/mol)**

isomer,enthalpy above the lowest of these (kJ/mol)
CO/C(CC(N)=O)=N\CBr,10.0
CO/C(CC(N)=O)=N/CBr,0.0

**C9H19BrSi (±0.9 kJ/mol)**

isomer,enthalpy above the lowest of these (kJ/mol)
C[Si](C)(C)[C@H]1CCCC[C@@H]1Br,2.7
C[Si](C)(C)[C@H]1CCCC[C@H]1Br,0.0